Calculated geometry and vibrations of NC[C@H]1COC(=O)[C@@H]1S, C5H9NO2S (isolated molecules, Å, at the energy minimum)

Harmonic vibrations (cm^-1): 64, 97, 154, 176, 194, 228, 246, 284, 367, 447, 485, 573, 654, 707, 826, 837, 868, 926, 961, 970, 1029, 1063, 1094, 1134, 1142, 1171, 1193, 1223, 1262, 1295, 1316, 1364, 1370, 1410, 1441, 1517, 1528, 1664, 1844, 2689, 2997, 3028, 3040, 3060, 3069, 3165, 3506, 3593
Zero-point energy: 378 kJ/mol
Entropy at 298.15 K (vibrations below 60 cm^-1 counted as 60): 401.9 J/(mol K)
Rotational constants (GHz): 1.937, 1.099, 0.734

18
NC[C@H]1COC(=O)[C@@H]1S C5H9NO2S
C -1.18 0.57 -0.10
S -1.88 1.62 1.19
O -1.87 2.06 -1.92
C 0.74 -0.10 -1.29
H 1.79 0.09 -1.44
H 1.94 -2.33 1.57
C 0.42 -1.06 1.04
N 1.83 -1.45 1.08
H 0.81 0.99 0.56
O 0.01 0.85 -2.10
C -1.10 1.27 -1.45
H 0.50 -1.11 -1.63
H -0.14 -1.90 0.62
C 0.26 0.14 0.14
H -2.69 2.28 0.35
H 2.37 -0.77 1.60
H -0.01 -0.84 2.02
H -1.81 -0.31 -0.24